**Computed effects of one substituent (isolated molecules, 298.15 K, from a machine-learned potential, ±0.5 kcal/mol)**

Bond dissociation enthalpy:

substituent: molecule; product; bond dissociation enthalpy (kcal/mol)
carbamoyl: CCC(O)C(N)=O; C[CH]C(O)C(N)=O + [H]; 99.3
vinyl: C=CC(O)CC; C=CC(O)[CH]C + [H]; 99.7
cyanomethyl: CCC(O)CC#N; C[CH]C(O)CC#N + [H]; 99.8
chloromethyl: CCC(O)CCl; C[CH]C(O)CCl + [H]; 99.9
4-aminophenyl: CCC(O)c1ccc(N)cc1; C[CH]C(O)c1ccc(N)cc1 + [H]; 100.0
hydroxymethyl: CCC(O)CO; C[CH]C(O)CO + [H]; 100.0
aminomethyl: CCC(O)CN; C[CH]C(O)CN + [H]; 100.1
methoxycarbonyl: CCC(O)C(=O)OC; C[CH]C(O)C(=O)OC + [H]; 100.1
ethynyl: C#CC(O)CC; C#CC(O)[CH]C + [H]; 100.1
fluoromethyl: CCC(O)CF; C[CH]C(O)CF + [H]; 100.1
cyano: CCC(O)C#N; C[CH]C(O)C#N + [H]; 100.6
acetoxy: CCC(O)OC(C)=O; C[CH]C(O)OC(C)=O + [H]; 101.1

dimethylamino: CN(C)c1cccc2cc(N)[nH]c12; CN(C)c1c[c]cc2cc(N)[nH]c12 + [H]; 112.4
isopropyl: CC(C)c1cccc2cc(N)[nH]c12; CC(C)c1c[c]cc2cc(N)[nH]c12 + [H]; 112.6
amino: Nc1cc2cccc(N)c2[nH]1; Nc1cc2c[c]cc(N)c2[nH]1 + [H]; 112.7
methyl: Cc1cccc2cc(N)[nH]c12; Cc1c[c]cc2cc(N)[nH]c12 + [H]; 112.8
phenyl: Nc1cc2cccc(-c3ccccc3)c2[nH]1; Nc1cc2c[c]cc(-c3ccccc3)c2[nH]1 + [H]; 112.8
mercapto: Nc1cc2cccc(S)c2[nH]1; Nc1cc2c[c]cc(S)c2[nH]1 + [H]; 112.9
vinyl: C=Cc1cccc2cc(N)[nH]c12; C=Cc1c[c]cc2cc(N)[nH]c12 + [H]; 112.9
carbamoyl: NC(=O)c1cccc2cc(N)[nH]c12; NC(=O)c1c[c]cc2cc(N)[nH]c12 + [H]; 113.0
acetyl: CC(=O)c1cccc2cc(N)[nH]c12; CC(=O)c1c[c]cc2cc(N)[nH]c12 + [H]; 113.1
fluoro: Nc1cc2cccc(F)c2[nH]1; Nc1cc2c[c]cc(F)c2[nH]1 + [H]; 113.1
carboxy: Nc1cc2cccc(C(=O)O)c2[nH]1; Nc1cc2c[c]cc(C(=O)O)c2[nH]1 + [H]; 113.2
methylsulfonyl: CS(=O)(=O)c1cccc2cc(N)[nH]c12; CS(=O)(=O)c1c[c]cc2cc(N)[nH]c12 + [H]; 113.4

Deprotonation enthalpy:

substituent: molecule; product; deprotonation enthalpy (kcal/mol)
cyano: N#CCNC(=O)c1cccc(Cl)c1; N#CC[N-]C(=O)c1cccc(Cl)c1; 333.0
acetamido: CC(=O)NCNC(=O)c1cccc(Cl)c1; CC(=O)NC[N-]C(=O)c1cccc(Cl)c1; 340.3
formyl: O=CCNC(=O)c1cccc(Cl)c1; O=CC[N-]C(=O)c1cccc(Cl)c1; 340.9
methoxy: COCNC(=O)c1cccc(Cl)c1; COC[N-]C(=O)c1cccc(Cl)c1; 344.9
amino: NCNC(=O)c1cccc(Cl)c1; NC[N-]C(=O)c1cccc(Cl)c1; 345.5
dimethylamino: CN(C)CNC(=O)c1cccc(Cl)c1; CN(C)C[N-]C(=O)c1cccc(Cl)c1; 346.2
aminomethyl: NCCNC(=O)c1cccc(Cl)c1; NCC[N-]C(=O)c1cccc(Cl)c1; 346.2
benzyl: O=C(NCCc1ccccc1)c1cccc(Cl)c1; O=C([N-]CCc1ccccc1)c1cccc(Cl)c1; 346.3
tert-butyl: CC(C)(C)CNC(=O)c1cccc(Cl)c1; CC(C)(C)C[N-]C(=O)c1cccc(Cl)c1; 346.6
ethyl: CCCNC(=O)c1cccc(Cl)c1; CCC[N-]C(=O)c1cccc(Cl)c1; 347.9
methyl: CCNC(=O)c1cccc(Cl)c1; CC[N-]C(=O)c1cccc(Cl)c1; 348.8
H: CNC(=O)c1cccc(Cl)c1; C[N-]C(=O)c1cccc(Cl)c1; 349.1